Conformers (calculated, gas phase, atoms numbered as in the SMILES, hydrogens last, ±0.1 kcal/mol):

**CC[C@H]1N[C@H]1S**

conformer	shape	relative energy (kcal/mol)
1	C1-C2-C3-N4 -159°; N4-C5-S6-H15 -80°	0.00
2	C1-C2-C3-N4 78°; N4-C5-S6-H15 -82°	0.33
3	C1-C2-C3-N4 -157°; N4-C5-S6-H15 163°	0.53
4	C1-C2-C3-N4 80°; N4-C5-S6-H15 160°	0.67
5	C1-C2-C3-N4 78°; N4-C5-S6-H15 8°	1.09

**CC[C@H]1N[C@@H]1S**

conformer	shape	relative energy (kcal/mol)
1	C1-C2-C3-N4 80°; N4-C5-S6-H15 81°	0.00
2	C1-C2-C3-N4 -157°; N4-C5-S6-H15 81°	0.19
3	C1-C2-C3-N4 -44°; N4-C5-S6-H15 81°	0.77
4	C1-C2-C3-N4 79°; N4-C5-S6-H15 -136°	1.62

**S[C@H]1CCC[C@H](S)C1**

conformer	shape	relative energy (kcal/mol)
1	H9-S1-C2-C3 -63°; C5-C6-S7-H18 175°; S1 on C2 equatorial; S7 on C6 axial	0.00
2	H9-S1-C2-C3 61°; C5-C6-S7-H18 -62°; S1 on C2 axial; S7 on C6 equatorial	0.20
3	H9-S1-C2-C3 177°; C5-C6-S7-H18 62°; S1 on C2 equatorial; S7 on C6 axial	0.38
4	H9-S1-C2-C3 60°; C5-C6-S7-H18 62°; S1 on C2 equatorial; S7 on C6 axial	0.51
5	H9-S1-C2-C3 177°; C5-C6-S7-H18 -60°; S1 on C2 equatorial; S7 on C6 axial	0.53

**S[C@H]1CCC[C@@H](S)C1**

conformer	shape	relative energy (kcal/mol)
1	H9-S1-C2-C3 -64°; C5-C6-S7-H18 -179°; S1 on C2 equatorial; S7 on C6 equatorial	0.00
2	H9-S1-C2-C3 60°; C5-C6-S7-H18 63°; S1 on C2 equatorial; S7 on C6 equatorial	0.14
3	H9-S1-C2-C3 180°; C5-C6-S7-H18 -180°; S1 on C2 equatorial; S7 on C6 equatorial	0.35
4	H9-S1-C2-C3 59°; C5-C6-S7-H18 -180°; S1 on C2 equatorial; S7 on C6 equatorial	0.35
5	H9-S1-C2-C3 59°; C5-C6-S7-H18 -59°; S1 on C2 equatorial; S7 on C6 equatorial	0.49

**N[C@](O)(CC=O)C1CCC1**

conformer	shape	relative energy (kcal/mol)
1	H11-N1-C2-O3 -66°; N1-C2-O3-H13 -167°; N1-C2-C4-C5 170°; C2-C4-C5-O6 -17°; N1-C2-C7-C8 -167°; hydrogen bond O3-H···O6 1.98 Å	0.00
2	H11-N1-C2-O3 -58°; N1-C2-O3-H13 -176°; N1-C2-C4-C5 172°; C2-C4-C5-O6 -9°; N1-C2-C7-C8 -51°; hydrogen bond O3-H···O6 2.07 Å	0.10
3	H11-N1-C2-O3 57°; N1-C2-O3-H13 -60°; N1-C2-C4-C5 65°; C2-C4-C5-O6 6°; N1-C2-C7-C8 176°; hydrogen bond O3-H···O6 2.14 Å	0.32
4	H11-N1-C2-O3 49°; N1-C2-O3-H13 -169°; N1-C2-C4-C5 164°; C2-C4-C5-O6 -9°; N1-C2-C7-C8 54°; hydrogen bond O3-H···O6 1.95 Å	1.84
5	H11-N1-C2-O3 -61°; N1-C2-O3-H13 -69°; N1-C2-C4-C5 -63°; C2-C4-C5-O6 -127°; N1-C2-C7-C8 -177°	2.27

**C1=C(c2ccncc2)[C@H]1c1ccccc1**

conformer	shape	relative energy (kcal/mol)
1	C1-C2-C3-C4 -12°; C2-C9-C10-C11 -153°	0.00
2	C1-C2-C3-C4 -9°; C2-C9-C10-C11 29°	0.02